Calculated positions (Å), relaxed molecules. Atoms in the order of the SMILES, hydrogens last

C#CC[C@H](OC)OC(C)=O:

Bonds of each atom but hydrogen, with their lengths:
C1: C2 1.20, H11 1.06
C2: C1 1.20, C3 1.47
C3: C2 1.47, C4 1.51, H12 1.08, H13 1.09
C4: C3 1.51, O5 1.39, O7 1.44, H14 1.09
O5: C4 1.39, C6 1.42
C6: O5 1.42, H15 1.09, H16 1.09, H17 1.08
O7: C4 1.44, C8 1.35
C8: O7 1.35, C9 1.51, O10 1.19
C9: C8 1.51, H18 1.09, H19 1.07, H20 1.09
O10: C8 1.19

{"atoms": ["C", "C", "C", "C", "O", "C", "O", "C", "C", "O", "H", "H", "H", "H", "H", "H", "H", "H", "H", "H"],
 "positions": [[-2.74, 1.15, -1.77], [-1.54, 1.21, -1.72], [-0.08, 1.28, -1.61], [0.41, 0.78, -0.27], [1.79, 0.92, -0.27], [2.38, 0.64, 0.99], [0.06, -0.61, -0.18], [-0.46, -1.05, 0.99], [-0.85, -2.5, 0.87], [-0.58, -0.38, 1.97], [-3.8, 1.11, -1.83], [0.26, 2.3, -1.74], [0.38, 0.67, -2.39], [-0.05, 1.3, 0.57], [1.91, 1.23, 1.78], [2.29, -0.42, 1.24], [3.43, 0.9, 0.91], [-1.62, -2.6, 0.11], [-1.21, -2.85, 1.82], [0.01, -3.08, 0.54]]}

CC(=O)Oc1cccc(/C=C/CC(=O)O)c1:

Bonds of each atom but hydrogen, with their lengths:
C1: C2 1.50, H17 1.08, H18 1.08, H19 1.10
C2: C1 1.50, O3 1.20, O4 1.36
O3: C2 1.20
O4: C2 1.36, C5 1.39
C5: O4 1.39, C6 1.38, C16 1.39
C6: C5 1.38, C7 1.38, H20 1.08
C7: C6 1.38, C8 1.39, H21 1.08
C8: C7 1.39, C9 1.40, H22 1.08
C9: C8 1.40, C10 1.47, C16 1.40
C10: C9 1.47, C11 1.33, H23 1.08
C11: C10 1.33, C12 1.49, H24 1.09
C12: C11 1.49, C13 1.50, H25 1.09, H26 1.09
C13: C12 1.50, O14 1.20, O15 1.35
O14: C13 1.20
O15: C13 1.35, H27 0.96
C16: C5 1.39, C9 1.40, H28 1.08

{"atoms": ["C", "C", "O", "O", "C", "C", "C", "C", "C", "C", "C", "C", "C", "O", "O", "C", "H", "H", "H", "H", "H", "H", "H", "H", "H", "H", "H", "H"],
 "positions": [[0.45, 4.69, -0.71], [0.3, 3.24, -1.05], [1.16, 2.53, -1.5], [-0.96, 2.82, -0.77], [-1.27, 1.48, -1.0], [-2.31, 1.2, -1.87], [-2.69, -0.12, -2.04], [-2.04, -1.14, -1.36], [-0.98, -0.85, -0.5], [-0.29, -1.95, 0.19], [0.93, -1.89, 0.72], [1.59, -3.05, 1.39], [2.11, -2.71, 2.76], [2.21, -1.61, 3.23], [2.5, -3.82, 3.43], [-0.6, 0.48, -0.3], [0.34, 4.82, 0.36], [1.42, 5.04, -1.03], [-0.34, 5.27, -1.2], [-2.8, 2.01, -2.39], [-3.5, -0.36, -2.72], [-2.34, -2.17, -1.5], [-0.83, -2.89, 0.23], [1.51, -0.97, 0.68], [2.45, -3.4, 0.82], [0.92, -3.9, 1.48], [2.84, -3.52, 4.28], [0.19, 0.75, 0.38]]}

C=C(C)[C@H]1C[C@H]1c1ccc(C#N)cc1:

Bonds of each atom but hydrogen, with their lengths:
C1: C2 1.34, H15 1.08, H16 1.07
C2: C1 1.34, C3 1.50, C4 1.49
C3: C2 1.50, H17 1.10, H18 1.08, H19 1.08
C4: C2 1.49, C5 1.49, C6 1.53, H20 1.08
C5: C4 1.49, C6 1.50, H21 1.08, H22 1.09
C6: C4 1.53, C5 1.50, C7 1.49, H23 1.08
C7: C6 1.49, C8 1.40, C14 1.40
C8: C7 1.40, C9 1.39, H24 1.08
C9: C8 1.39, C10 1.40, H25 1.08
C10: C9 1.40, C11 1.44, C13 1.39
C11: C10 1.44, N12 1.16
N12: C11 1.16
C13: C10 1.39, C14 1.38, H26 1.08
C14: C7 1.40, C13 1.38, H27 1.07

{"atoms": ["C", "C", "C", "C", "C", "C", "C", "C", "C", "C", "C", "N", "C", "C", "H", "H", "H", "H", "H", "H", "H", "H", "H", "H", "H", "H", "H"],
 "positions": [[-0.23, 0.43, -2.86], [0.28, -0.53, -2.08], [-0.45, -1.8, -1.78], [1.63, -0.42, -1.45], [2.22, 0.89, -1.05], [1.77, -0.05, 0.03], [0.57, 0.2, 0.87], [-0.38, 1.18, 0.58], [-1.5, 1.34, 1.38], [-1.68, 0.52, 2.5], [-2.84, 0.69, 3.33], [-3.78, 0.82, 4.0], [-0.73, -0.45, 2.81], [0.38, -0.61, 2.0], [0.33, 1.33, -3.07], [-1.2, 0.32, -3.3], [-0.65, -1.87, -0.7], [0.14, -2.66, -2.06], [-1.4, -1.84, -2.3], [2.32, -1.18, -1.77], [1.63, 1.78, -1.22], [3.29, 1.04, -1.17], [2.55, -0.59, 0.54], [-0.26, 1.82, -0.28], [-2.24, 2.09, 1.15], [-0.87, -1.08, 3.68], [1.11, -1.36, 2.24]]}